Isomers, computed (gas phase, 298.15 K, from a machine-learned potential, ±0.3 kcal/mol)

C7H8N2

isomer: relative enthalpy (kcal/mol)
C#C/C(CCC#N)=N\C: 33.2
CC#C/C(CC#N)=N\C: 30.0
N#CC(C#N)CC1CC1: 12.9
C=CCCC(C#N)C#N: 6.4
C=C(C)[C@H](C#N)CC#N: 0.0

C11H20N2O2

CO[C@]1(/C=N\O)C[C@H]2CCCCC[C@@H]2N1: 4.6
CO[C@]1(/C=N/O)C[C@@H]2CCCCC[C@H]2N1: 1.0
CO[C@]1(/C=N/O)C[C@@H]2CCCCC[C@@H]2N1: 0.6
CO[C@]1(/C=N/O)C[C@H]2CCCCC[C@H]2N1: 0.0